# Enthalpies of homolysis (calculated, isolated molecules, 298.15 K, from a machine-learned potential, ±0.02 eV)

## COCC(=O)OC(C)C

bond	radicals formed	enthalpy of homolysis (eV)
C-O	C[O] + [CH2]C(=O)OC(C)C	3.442
C-O	[CH3] + CC(C)OC(=O)C[O]	3.690
C-C	[CH2]OC + CC(C)O[C]=O	3.772
C-H	CO[CH]C(=O)OC(C)C + [H]	3.816
C-C	C[CH]OC(=O)COC + [CH3]	3.897
C-O	COCC([O])=O + C[CH]C	3.986
C-H	[CH2]OCC(=O)OC(C)C + [H]	4.214
C-H	COCC(=O)O[C](C)C + [H]	4.307
C-O	COC[C]=O + CC(C)[O]	4.357
C-H	[CH2]C(C)OC(=O)COC + [H]	4.463

## NC(N)C(=O)NCCl

bond	radicals formed	enthalpy of homolysis (eV)
C-N	[NH2] + N[CH]C(=O)NCCl	3.215
C-Cl	[CH2]NC(=O)C(N)N + [Cl]	3.366
C-H	N[C](N)C(=O)NCCl + [H]	3.518
C-C	N[CH]N + O=[C]NCCl	3.678
C-H	NC(N)C(=O)N[CH]Cl + [H]	4.159
C-N	[NH]C(=O)C(N)N + [CH2]Cl	4.261
C-N	NC(N)[C]=O + [NH]CCl	4.309
N-H	[NH]C(N)C(=O)NCCl + [H]	4.377
N-H	NC(N)C(=O)[N]CCl + [H]	4.894

## CCOc1ccnnc1

bond	radicals formed	enthalpy of homolysis (eV)
C-O	[CH2]C + [O]c1ccnnc1	3.237
C-C	[CH3] + [CH2]Oc1ccnnc1	3.914
C-H	C[CH]Oc1ccnnc1 + [H]	4.211
C-O	CC[O] + [c]1ccnnc1	4.445
C-H	[CH2]COc1ccnnc1 + [H]	4.470
C-H	CCOc1[c]nncc1 + [H]	4.646
C-H	CCOc1c[c]nnc1 + [H]	4.695
C-H	CCOc1[c]cnnc1 + [H]	4.834